Conformers of CO[C@@H]1C(=O)N[C@H]1CCO (calculated, gas phase, atoms numbered as in the SMILES, hydrogens last, ±0.004 eV):

conformer: shape, relative energy (eV)
- 1: C1-O2-C3-C4 -78°; N6-C7-C8-C9 -65°; C7-C8-C9-O10 -59°; C8-C9-O10-H21 -176°, 0.000
- 2: C1-O2-C3-C4 -78°; N6-C7-C8-C9 -66°; C7-C8-C9-O10 -57°; C8-C9-O10-H21 -66°, 0.010
- 3: C1-O2-C3-C4 -80°; N6-C7-C8-C9 175°; C7-C8-C9-O10 -68°; C8-C9-O10-H21 170°, 0.016
- 4: C1-O2-C3-C4 -79°; N6-C7-C8-C9 46°; C7-C8-C9-O10 -72°; C8-C9-O10-H21 62°, 0.025
- 5: C1-O2-C3-C4 -78°; N6-C7-C8-C9 -69°; C7-C8-C9-O10 -177°; C8-C9-O10-H21 -64°, 0.046